Conformers (computed, gas phase, atoms numbered as in the SMILES, hydrogens last, machine-learned potential, ±0.1 kcal/mol):

NC(=O)[C@H]1CC[C@@H](N(/C=N/OC=O)C(=O)c2csc(CCCl)c2)O1

| conformer | shape | relative energy (kcal/mol) |
| --- | --- | --- |
| 1 | H25-N1-C2-O3 -9°; N1-C2-C4-C5 -80°; C6-C7-N8-C9 52°; C7-N8-C9-N10 7°; C9-N10-O11-C12 -140°; hydrogen bond N1-H···O13 2.27 Å | 0.00 |
| 2 | H25-N1-C2-O3 3°; N1-C2-C4-C5 -96°; C6-C7-N8-C9 52°; C7-N8-C9-N10 5°; C9-N10-O11-C12 -176° | 1.15 |
| 3 | H25-N1-C2-O3 -3°; N1-C2-C4-C5 -99°; C6-C7-N8-C9 58°; C7-N8-C9-N10 12°; C9-N10-O11-C12 -165°; hydrogen bond N1-H···N10 2.15 Å | 1.38 |
| 4 | H25-N1-C2-O3 -3°; N1-C2-C4-C5 -100°; C6-C7-N8-C9 -99°; C7-N8-C9-N10 -5°; C9-N10-O11-C12 -180°; hydrogen bond N1-H···O15 1.97 Å | 3.16 |
| 5 | H25-N1-C2-O3 -168°; N1-C2-C4-C5 -86°; C6-C7-N8-C9 -98°; C7-N8-C9-N10 -2°; C9-N10-O11-C12 -178°; hydrogen bond N1-H···O15 2.14 Å | 3.35 |

NC(=O)[C@H]1CC[C@@H](N(/C=N\OC=O)C(=O)c2csc(CCCl)c2)O1

| conformer | shape | relative energy (kcal/mol) |
| --- | --- | --- |
| 1 | H25-N1-C2-O3 -169°; N1-C2-C4-C5 -81°; C6-C7-N8-C9 -108°; C7-N8-C9-N10 138°; C9-N10-O11-C12 166°; hydrogen bond N1-H···O15 2.14 Å | 0.00 |
| 2 | H25-N1-C2-O3 168°; N1-C2-C4-C5 -137°; C6-C7-N8-C9 53°; C7-N8-C9-N10 -142°; C9-N10-O11-C12 -171° | 0.79 |
| 3 | H25-N1-C2-O3 -8°; N1-C2-C4-C5 -82°; C6-C7-N8-C9 -107°; C7-N8-C9-N10 140°; C9-N10-O11-C12 165°; hydrogen bond N1-H···O15 2.15 Å | 1.22 |
| 4 | H25-N1-C2-O3 -6°; N1-C2-C4-C5 -175°; C6-C7-N8-C9 149°; C7-N8-C9-N10 143°; C9-N10-O11-C12 160° | 2.42 |
| 5 | H25-N1-C2-O3 -7°; N1-C2-C4-C5 -82°; C6-C7-N8-C9 -112°; C7-N8-C9-N10 -49°; C9-N10-O11-C12 -176°; hydrogen bond N1-H···O15 2.22 Å | 3.02 |

NC(=O)[C@H]1CC[C@H](N(N)CCO)Cc2ccc3c[nH]cc3c21

| conformer | shape | relative energy (kcal/mol) |
| --- | --- | --- |
| 1 | H23-N1-C2-O3 -3°; N1-C2-C4-C5 -154°; C6-C7-N8-N9 175°; C7-N8-N9-H31 150°; C7-N8-C10-C11 -164° | 0.00 |
| 2 | H23-N1-C2-O3 -177°; N1-C2-C4-C5 -151°; C6-C7-N8-N9 55°; C7-N8-N9-H31 39°; C7-N8-C10-C11 166° | 0.66 |
| 3 | H23-N1-C2-O3 -178°; N1-C2-C4-C5 -149°; C6-C7-N8-N9 51°; C7-N8-N9-H31 86°; C7-N8-C10-C11 167° | 0.99 |
| 4 | H23-N1-C2-O3 -8°; N1-C2-C4-C5 -173°; C6-C7-N8-N9 70°; C7-N8-N9-H31 73°; C7-N8-C10-C11 -156° | 2.61 |
| 5 | H23-N1-C2-O3 171°; N1-C2-C4-C5 -138°; C6-C7-N8-N9 170°; C7-N8-N9-H31 -36°; C7-N8-C10-C11 -166° | 2.98 |